Reaction energies (calculated, gas phase, 298.15 K, from a machine-learned potential, ±0.9 kcal/mol):

reaction	type	heat of reaction (kcal/mol)
NC(=O)C1CC(c2ccccc2)CCC1=O + chlorine, ClCl = NC(=O)C1CC(c2cccc(Cl)c2)CCC1=O + hydrogen chloride, Cl	chlorination of the aromatic ring	-29.7
NC(=O)C1CC(c2ccccc2)CCC1=O + nitric acid, O[N+](=O)[O-] = NC(=O)C1CC(c2cccc([N+](=O)[O-])c2)CCC1=O + water, O	nitration of the aromatic ring with nitric acid	-30.2
NC(=O)C1CC(c2ccccc2)CCC1=O + methane, C = CC1CC(c2ccccc2)CCC1=O + formamide, NC=O	exchange of groups with methane	8.6
NC(=O)C1CC(c2ccccc2)CCC1=O + hydroxylamine, NO = NC(=O)C1CC(c2ccccc2)CCC1=NO + water, O	oxime formation	-11.5
NC(=O)C1CC(c2ccccc2)CCC1=O + chlorine, ClCl = NC(=O)C1C(=O)CCC(c2ccccc2)C1Cl + hydrogen chloride, Cl	chlorination of a saturated carbon	-29.7
NC(=O)C1CC(c2ccccc2)CCC1=O + hydrogen cyanide, C#N = N#CC1(O)CCC(c2ccccc2)CC1C(N)=O	addition of hydrogen cyanide to the carbonyl group	-14.9
NC(=O)C1CC(c2ccccc2)CCC1=O + water, O = ammonia, N + O=C(O)C1CC(c2ccccc2)CCC1=O	hydrolysis of the C(=O)-N bond	3.2
NC(=O)C1CC(c2ccccc2)CCC1=O + nitric acid, O[N+](=O)[O-] = NC(=O)C1CC(c2ccccc2[N+](=O)[O-])CCC1=O + water, O	nitration of the aromatic ring with nitric acid	-26.5
CSC(=O)C=CC(O)Br + hydrogen bromide, Br = CSC(=O)C(Br)CC(O)Br	addition of hydrogen bromide to the C=C bond	-13.9
CSC(=O)C=CC(O)Br + hydrogen peroxide, OO = CS(=O)C(=O)C=CC(O)Br + water, O	oxidation of the sulfur atom with hydrogen peroxide	-39.3
CSC(=O)C=CC(O)Br + hydrogen bromide, Br = CSC(=O)CC(Br)C(O)Br	addition of hydrogen bromide to the C=C bond	-16.2
CSC(=O)C=CC(O)Br + bromine, BrBr = CSC(=O)C(Br)C(Br)C(O)Br	addition of bromine to the C=C bond	-20.0
CSC(=O)C=CC(O)Br + water, O = CSC(=O)C(O)CC(O)Br	addition of water to the C=C bond	-12.6
CSC(=O)C=CC(O)Br + chlorine, ClCl = CSC(=O)C=CC(O)(Cl)Br + hydrogen chloride, Cl	chlorination of a saturated carbon	-26.8
CSC(=O)C=CC(O)Br = CSC(=O)C=CC(=O)Br + hydrogen, [H][H]	loss of hydrogen from the alcohol	13.0
CSC(=O)C=CC(O)Br + water, O = CSC(=O)CC(O)C(O)Br	addition of water to the C=C bond	-12.7
O=C1NC(c2ccncc2)C1OC(F)(F)F + chlorine, ClCl = O=C1NC(Cl)(c2ccncc2)C1OC(F)(F)F + hydrogen chloride, Cl	chlorination of a saturated carbon	-28.5
O=C1NC(c2ccncc2)C1OC(F)(F)F + chlorine, ClCl = O=C1NC(c2ccncc2Cl)C1OC(F)(F)F + hydrogen chloride, Cl	chlorination of the aromatic ring	-27.6
O=C1NC(c2ccncc2)C1OC(F)(F)F + nitric acid, O[N+](=O)[O-] = O=C1NC(c2ccnc([N+](=O)[O-])c2)C1OC(F)(F)F + water, O	nitration of the aromatic ring with nitric acid	-27.6
O=C1NC(c2ccncc2)C1OC(F)(F)F + nitric acid, O[N+](=O)[O-] = O=C1NC(c2ccncc2[N+](=O)[O-])C1OC(F)(F)F + water, O	nitration of the aromatic ring with nitric acid	-24.6
O=C1NC(c2ccncc2)C1OC(F)(F)F + chlorine, ClCl = O=C1NC(c2ccncc2)C1(Cl)OC(F)(F)F + hydrogen chloride, Cl	chlorination of a saturated carbon	-25.1
O=C1NC(c2ccncc2)C1OC(F)(F)F + chlorine, ClCl = O=C1NC(c2ccnc(Cl)c2)C1OC(F)(F)F + hydrogen chloride, Cl	chlorination of the aromatic ring	-30.3
N#CCC1CCC1c1ccccc1 + methane, C = acetonitrile, CC#N + CC1CCC1c1ccccc1	exchange of groups with methane	2.9
N#CCC1CCC1c1ccccc1 + hydrogen, [H][H] = CCC(CCC#N)c1ccccc1	opening of the four-membered ring with hydrogen	-33.1
N#CCC1CCC1c1ccccc1 + nitric acid, O[N+](=O)[O-] = N#CCC1CCC1c1ccc([N+](=O)[O-])cc1 + water, O	nitration of the aromatic ring with nitric acid	-30.6
N#CCC1CCC1c1ccccc1 + methane, C = hydrogen cyanide, C#N + CCC1CCC1c1ccccc1	exchange of groups with methane	10.6
N#CCC1CCC1c1ccccc1 + water, O = NC(=O)CC1CCC1c1ccccc1	addition of water to the C≡N bond	-16.4
N#CCC1CCC1c1ccccc1 + chlorine, ClCl = N#CCC1C(Cl)CC1c1ccccc1 + hydrogen chloride, Cl	chlorination of a saturated carbon	-32.0
N#CCC1CCC1c1ccccc1 + nitric acid, O[N+](=O)[O-] = N#CCC1CCC1c1cccc([N+](=O)[O-])c1 + water, O	nitration of the aromatic ring with nitric acid	-30.8
N#CCC1CCC1c1ccccc1 + chlorine, ClCl = N#CCC1CCC1c1ccc(Cl)cc1 + hydrogen chloride, Cl	chlorination of the aromatic ring	-29.4